Reaction enthalpies from bond strengths, computed (isolated molecules, 298.15 K, bond dissociation enthalpies in kcal/mol, ±0.5 kcal/mol)

C[Si](C)(C)c1cncs1 + Cl → C[Si](C)(CCl)c1cncs1 + [H][H]: ΔH 18.8 kcal/mol
  broken: C-H in C[Si](C)(C)c1cncs1 101.6, Cl-H in Cl 103.0
  formed: C-Cl in C[Si](C)(CCl)c1cncs1 81.7, H-H in [H][H] 104.1